Calculated geometry (isolated molecules, Å, at the energy minimum):

16
C4H9ClNP
H 0.176 -0.721 -2.667
N 0.402 -0.628 1.747
P 0.495 0.617 -0.659
C -0.742 1.797 0.002
H -0.351 0.941 -2.906
H -1.392 -0.189 -2.023
Cl 1.918 -1.079 3.819
H -0.704 2.720 -0.575
H 0.530 -1.745 -0.067
H 1.924 -2.060 1.661
C -0.358 0.108 -2.204
C 1.360 -1.299 2.199
C 0.036 -0.865 0.362
H -0.497 2.026 1.037
H -1.045 -1.012 0.318
H -1.753 1.389 -0.043
SMILES: CP(C)C/N=C/Cl

29
C11H13F3NP
C -0.258 1.895 2.696
P 1.085 -1.914 -1.725
C -1.101 2.665 1.900
H 1.207 0.005 0.301
F 0.646 3.136 4.477
F -1.402 2.504 4.659
C -0.304 1.491 -0.060
H -0.380 -3.891 -1.711
C 0.547 0.736 0.749
F 0.193 1.067 4.853
H -1.742 3.408 2.352
H 1.235 0.357 2.746
C -0.207 2.146 4.174
N -0.455 0.271 -2.233
C 0.503 -3.561 -1.160
C 1.118 -2.198 -3.536
H 1.237 -1.243 -4.044
C -0.542 -1.028 -1.600
H 1.966 -2.834 -3.788
C -1.111 2.469 0.528
H -1.285 -1.610 -2.149
H 1.298 -4.292 -1.300
H -0.341 2.268 -2.095
C -0.356 1.334 -1.536
H -0.831 -0.995 -0.545
H 0.198 -2.672 -3.882
H 0.266 -3.524 -0.097
C 0.573 0.940 2.123
H -1.757 3.071 -0.097
SMILES: CP(C)C/N=C\c1ccc(C(F)(F)F)cc1